A distorted molecule, computed positions (bohr) and forces (hartree/bohr, ±0.00018). Atoms in the order of the SMILES, hydrogens last

# C=C(C)/C=C/OCC(=C)N(C)C

Energy above the relaxed shape: 0.2589 hartree

atom	x (bohr)	y (bohr)	z (bohr)	Fx (hartree/bohr)	Fy (hartree/bohr)	Fz (hartree/bohr)
C1	6.272	5.064	-3.130	0.0397	-0.0177	0.1545
C2	5.559	3.681	-0.868	0.0386	0.0727	-0.0413
C3	6.975	4.140	1.654	0.2041	-0.1118	-0.2458
C4	3.376	2.123	-0.873	0.0333	0.1109	-0.2236
C5	2.629	0.682	0.667	-0.0825	-0.1712	0.2757
O6	0.424	-0.857	0.877	0.0549	0.0282	0.0108
C7	-1.053	-0.996	-1.313	0.1320	-0.0167	-0.0164
C8	-2.679	-2.895	-0.919	-0.1979	0.0602	0.0958
C9	-2.834	-5.118	-1.550	0.0543	-0.2306	-0.1078
N10	-5.133	-2.096	0.339	0.0781	0.1172	-0.0042
C11	-4.666	-0.044	2.471	-0.0620	-0.0988	0.0039
C12	-7.098	-3.689	0.820	-0.0435	-0.0033	0.0008
H13	7.863	6.455	-2.837	-0.0220	-0.0191	-0.0143
H14	5.248	4.836	-4.681	-0.0373	-0.0061	-0.0692
H15	6.082	4.522	3.010	-0.1315	0.0698	0.1979
H16	7.993	2.100	2.072	-0.0260	0.0457	-0.0044
H17	8.829	5.293	1.051	-0.0484	-0.0148	0.0259
H18	2.287	1.857	-2.748	0.0208	0.0178	0.0222
H19	3.527	0.523	2.798	-0.0188	0.0041	-0.0579
H20	0.209	-1.673	-2.799	0.0041	0.0014	-0.0090
H21	-1.519	0.739	-1.811	-0.0450	0.0772	-0.0234
H22	-1.154	-5.922	-2.769	-0.0259	0.0203	0.0211
H23	-4.161	-6.919	-1.549	0.0164	0.0573	0.0182
H24	-3.350	1.173	1.840	0.0462	0.0393	-0.0134
H25	-6.451	0.947	2.908	0.0077	-0.0078	-0.0049
H26	-4.095	-1.278	4.113	0.0005	0.0256	-0.0080
H27	-8.746	-2.497	1.594	0.0250	-0.0262	-0.0059
H28	-7.732	-4.585	-0.922	-0.0040	-0.0010	-0.0018
H29	-6.402	-5.158	2.004	-0.0108	-0.0226	0.0247